Enthalpies of isomers (calculated, isolated molecules, 298.15 K)

C10H15OP (±0.01 eV)

isomer: relative enthalpy (eV)
CC(=O)/C=C/C=C\C=C/P(C)C: 0.113
CC(=O)/C=C/C=C\C=C\P(C)C: 0.067
CC(=O)/C=C/C=C/C=C\P(C)C: 0.026
CC(=O)/C=C/C=C/C=C/P(C)C: 0.000

C5H6F2S (±0.008 eV)

FC(F)/C=C\C=C/S: 0.104
FC(F)/C=C\C=C\S: 0.088
FC(F)/C=C/C=C\S: 0.049
FC(F)/C=C/C=C/S: 0.000

C14H25N5O2S (±0.014 eV)

CC(=O)N[C@]1(CN)C[C@H]2CN(C(N)=O)CN[C@@]23CCS[C@@H]3C1: 0.801
CC(=O)N[C@]1(CN)C[C@H]2CN(C(N)=O)CN[C@]23CCS[C@H]3C1: 0.037
CC(=O)N[C@]1(CN)C[C@H]2CN(C(N)=O)CN[C@]23CCS[C@@H]3C1: 0.015
CC(=O)N[C@]1(CN)C[C@H]2CN(C(N)=O)CN[C@@]23CCS[C@H]3C1: 0.000

C11H15NO2 (±0.01 eV)

O/N=C\C1(Cc2ccoc2)CCCC1: 0.070
O/N=C/C1(Cc2ccoc2)CCCC1: 0.000

C4H8O (±0.007 eV)

CC/C=C\O: 0.001
CC/C=C/O: 0.000

C5H10S (±0.007 eV)

C/C=C\CSC: 0.052
C/C=C/CSC: 0.000